# Tautomers (computed, isolated molecules, 298.15 K, ±0.02 eV)

{"tautomer_a": "O=C(O)CC(O)=NCCc1ccccc1", "tautomer_b": "O=C(O)CC(=O)NCCc1ccccc1", "delta_h_a_to_b_ev": -0.622, "delta_g_a_to_b_ev": -0.643, "b_at_equilibrium": ">99"}
{"tautomer_a": "O=C(C=C(O)O)NCCc1ccccc1", "tautomer_b": "O=C(O)CC(=O)NCCc1ccccc1", "delta_h_a_to_b_ev": -0.377, "delta_g_a_to_b_ev": -0.400, "b_at_equilibrium": ">99"}
{"tautomer_a": "OC(O)=CC(O)=NCCc1ccccc1", "tautomer_b": "O=C(O)CC(=O)NCCc1ccccc1", "delta_h_a_to_b_ev": -1.004, "delta_g_a_to_b_ev": -1.044, "b_at_equilibrium": ">99"}
{"tautomer_a": "O=C(O)C=C(O)NCCc1ccccc1", "tautomer_b": "O=C(O)CC(=O)NCCc1ccccc1", "delta_h_a_to_b_ev": -0.316, "delta_g_a_to_b_ev": -0.343, "b_at_equilibrium": ">99"}
{"tautomer_a": "O=C(O)C=C(O)NCCl", "tautomer_b": "O=C(O)CC(=O)NCCl", "delta_h_a_to_b_ev": -0.281, "delta_g_a_to_b_ev": -0.329, "b_at_equilibrium": ">99"}
{"tautomer_a": "O=C(O)CC(O)=NCCl", "tautomer_b": "O=C(O)CC(=O)NCCl", "delta_h_a_to_b_ev": -0.616, "delta_g_a_to_b_ev": -0.640, "b_at_equilibrium": ">99"}
{"tautomer_a": "OC(O)=CC(O)=NCCl", "tautomer_b": "O=C(O)CC(=O)NCCl", "delta_h_a_to_b_ev": -0.946, "delta_g_a_to_b_ev": -1.009, "b_at_equilibrium": ">99"}
{"tautomer_a": "O=C(C=C(O)O)NCCl", "tautomer_b": "O=C(O)CC(=O)NCCl", "delta_h_a_to_b_ev": -0.408, "delta_g_a_to_b_ev": -0.457, "b_at_equilibrium": ">99"}
{"tautomer_a": "O=[N+]([O-])CN=C(O)C=C(O)O", "tautomer_b": "O=C(O)CC(=O)NC[N+](=O)[O-]", "delta_h_a_to_b_ev": -0.955, "delta_g_a_to_b_ev": -1.021, "b_at_equilibrium": ">99"}
{"tautomer_a": "O=C(O)CC(O)=NC=[N+]([O-])O", "tautomer_b": "O=C(O)CC(=O)NC[N+](=O)[O-]", "delta_h_a_to_b_ev": -0.878, "delta_g_a_to_b_ev": -0.898, "b_at_equilibrium": ">99"}
{"tautomer_a": "O=C(O)CC(=O)NC=[N+]([O-])O", "tautomer_b": "O=C(O)CC(=O)NC[N+](=O)[O-]", "delta_h_a_to_b_ev": -0.533, "delta_g_a_to_b_ev": -0.535, "b_at_equilibrium": ">99"}
{"tautomer_a": "O=C(O)C=C(O)NC=[N+]([O-])O", "tautomer_b": "O=C(O)CC(=O)NC[N+](=O)[O-]", "delta_h_a_to_b_ev": -0.806, "delta_g_a_to_b_ev": -0.822, "b_at_equilibrium": ">99"}